Bonds broken and formed (computed, isolated molecules, 298.15 K, bond dissociation enthalpies in kJ/mol, machine-learned potential, ±2 kJ/mol)

COc1nnccc1O + hydrogen chloride, Cl -> Oc1ccnnc1Cl + methanol, CO: ΔH 43.4 kJ/mol
  broken: C-O in COc1nnccc1O 440.7, Cl-H in hydrogen chloride, Cl 431.1
  formed: C-Cl in Oc1ccnnc1Cl 390.3, O-H in methanol, CO 438.1

CC(C)CS + chlorine, ClCl -> hydrogen chloride, Cl + CC(CS)CCl: ΔH -123.2 kJ/mol
  broken: H-C in CC(C)CS 426.5, Cl-Cl in chlorine, ClCl 242.0
  formed: H-Cl in hydrogen chloride, Cl 431.1, C-Cl in CC(CS)CCl 360.6